**Calculated geometry and vibrations (gas phase, Å, at the energy minimum)**

CN(C)[C@@]12CCN[C@H]1CCN(CO[C@@H]1CC[C@H]3NCCC[C@@H]31)C2, C18H34N4O

57
CN(C)[C@@]12CCN[C@H]1CCN(CO[C@@H]1CC[C@H]3NCCC[C@@H]31)C2 C18H34N4O
C -2.324 3.661 0.720
N -1.387 2.624 1.133
C -0.271 3.287 1.792
C -1.935 1.505 1.923
C -2.525 1.920 3.288
C -4.051 2.056 3.054
N -4.262 1.749 1.625
C -3.170 0.848 1.290
C -2.930 0.452 -0.149
C -1.806 -0.596 -0.110
N -0.618 -0.166 0.618
C 0.325 0.551 -0.203
O 1.024 -0.325 -1.061
C 1.904 -1.209 -0.374
C 3.251 -0.516 -0.068
C 4.219 -0.921 -1.207
C 3.345 -1.658 -2.215
N 4.058 -2.591 -3.086
C 3.244 -3.764 -3.446
C 1.776 -3.375 -3.549
C 1.203 -2.986 -2.175
C 2.292 -2.325 -1.334
C -0.883 0.379 1.940
H -3.135 3.254 0.131
H -1.772 4.385 0.120
H -2.768 4.199 1.572
H 0.477 2.579 2.135
H 0.207 3.954 1.076
H -0.580 3.897 2.654
H -2.322 1.153 4.036
H -2.090 2.848 3.652
H -4.589 1.356 3.701
H -4.410 3.060 3.276
H -5.157 1.300 1.485
H -3.291 -0.098 1.850
H -2.642 1.312 -0.752
H -3.825 0.008 -0.592
H -2.194 -1.498 0.372
H -1.489 -0.878 -1.113
H 1.015 1.083 0.459
H -0.144 1.279 -0.869
H 1.401 -1.573 0.524
H 3.108 0.563 -0.020
H 3.636 -0.833 0.901
H 4.978 -1.610 -0.826
H 4.740 -0.070 -1.642
H 2.832 -0.921 -2.839
H 4.900 -2.901 -2.618
H 3.335 -4.572 -2.707
H 3.601 -4.157 -4.399
H 1.208 -4.201 -3.979
H 1.691 -2.536 -4.242
H 0.820 -3.872 -1.665
H 0.369 -2.296 -2.301
H 2.816 -3.085 -0.738
H 0.064 0.694 2.376
H -1.270 -0.425 2.575

Frequencies (harmonic, cm-1): 19, 25, 27, 39, 66, 70, 91, 107, 122, 128, 188, 201, 219, 232, 260, 260, 268, 282, 317, 332, 335, 371, 383, 400, 419, 431, 438, 470, 477, 490, 491, 526, 552, 564, 597, 614, 631, 692, 720, 741, 750, 784, 798, 811, 826, 857, 863, 884, 891, 912, 914, 928, 948, 954, 969, 980, 985, 1004, 1007, 1026, 1035, 1060, 1068, 1072, 1079, 1084, 1097, 1103, 1109, 1116, 1118, 1135, 1147, 1153, 1157, 1162, 1172, 1182, 1187, 1192, 1209, 1214, 1223, 1233, 1247, 1255, 1263, 1269, 1276, 1282, 1286, 1300, 1304, 1313, 1325, 1329, 1333, 1338, 1350, 1351, 1362, 1364, 1373, 1378, 1383, 1389, 1394, 1398, 1405, 1413, 1426, 1438, 1446, 1448, 1476, 1480, 1485, 1485, 1486, 1487, 1491, 1498, 1500, 1505, 1505, 1507, 1511, 1517, 1527, 1528, 1532, 2876, 2948, 2953, 2961, 2990, 3004, 3010, 3017, 3019, 3022, 3035, 3041, 3043, 3045, 3052, 3060, 3064, 3066, 3072, 3074, 3075, 3078, 3090, 3096, 3099, 3100, 3104, 3111, 3114, 3116, 3146, 3184, 3522, 3533
Zero-point energy: 328.3 kcal/mol
Entropy at 298.15 K (vibrations below 60 cm^-1 counted as 60): 641.1 J/(mol K)
Rotational constants (GHz): 0.673, 0.116, 0.107

CN(C)[C@@]12CCOC[C@@H]1C[C@@H]2CO, C10H19NO2

32
CN(C)[C@@]12CCOC[C@@H]1C[C@@H]2CO C10H19NO2
C 1.986 -1.454 -0.451
N 1.433 -0.531 0.521
C 2.360 0.556 0.766
C 0.077 -0.095 0.196
C -0.077 0.636 -1.155
C -0.586 -0.262 -2.274
O -1.799 -0.891 -1.908
C -1.559 -1.857 -0.899
C -0.975 -1.237 0.351
C -1.863 -0.274 1.158
C -0.634 0.629 1.387
C -0.921 2.114 1.395
O 0.232 2.943 1.417
H 1.299 -2.283 -0.615
H 2.920 -1.859 -0.062
H 2.205 -0.986 -1.422
H 1.973 1.213 1.541
H 2.575 1.160 -0.131
H 3.306 0.138 1.107
H -0.793 1.453 -1.061
H 0.876 1.083 -1.452
H -0.802 0.327 -3.164
H 0.155 -1.025 -2.541
H -0.891 -2.631 -1.299
H -2.522 -2.319 -0.681
H -0.551 -2.006 0.998
H -2.372 -0.671 2.033
H -2.591 0.215 0.507
H -0.108 0.342 2.299
H -1.472 2.352 2.305
H -1.569 2.381 0.555
H 0.686 2.839 0.578

Frequencies (harmonic, cm-1): 63, 99, 118, 160, 181, 222, 234, 267, 278, 290, 313, 337, 348, 374, 399, 432, 465, 481, 490, 559, 602, 659, 697, 838, 857, 871, 916, 923, 942, 970, 1011, 1027, 1055, 1061, 1073, 1098, 1106, 1125, 1130, 1147, 1155, 1172, 1185, 1195, 1225, 1247, 1256, 1263, 1270, 1282, 1301, 1327, 1335, 1354, 1368, 1386, 1390, 1398, 1423, 1426, 1444, 1469, 1478, 1492, 1497, 1501, 1506, 1514, 1517, 1521, 1530, 2923, 2945, 2983, 3005, 3015, 3035, 3050, 3071, 3073, 3073, 3078, 3084, 3086, 3091, 3102, 3122, 3122, 3138, 3833
Zero-point energy: 180.8 kcal/mol
Entropy at 298.15 K (vibrations below 60 cm^-1 counted as 60): 458.5 J/(mol K)
Rotational constants (GHz): 1.033, 0.738, 0.585